# Electron affinities of radicals (computed, isolated molecules, 298.15 K, ±0.4 kcal/mol)

radical: anion | electron affinity (kcal/mol)
- [S]c1ncccc1Br: [S-]c1ncccc1Br | 66.3
- CO[C]1CC(N)OC1=O: CO[C-]1CC(N)OC1=O | 31.9
- [NH]C(O)([SiH3])CO: [NH-]C(O)([SiH3])CO | 47.5
- NC(O)([SiH3])C[O]: NC(O)([SiH3])C[O-] | 64.0
- O=C[CH]C=CCO: O=C[CH-]C=CCO | 50.6
- [O]CC=CCC=O: O=CCC=CC[O-] | 51.0
- C[CH]C(=O)CSC: C[CH-]C(=O)CSC | 42.2
- CCC(=O)[CH]SC: CCC(=O)[CH-]SC | 42.1
- [CH2]S(=O)C1CC1F: [CH2-]S(=O)C1CC1F | 46.7
- CS(=O)[C]1CC1F: CS(=O)[C-]1CC1F | 54.2